Distorted molecules, calculated positions (Å) and forces (eV/Å, ±0.009). Atoms in the order of the SMILES, hydrogens last

## CC#C[C@H](C=O)/C=C\c1ccc(OC)cc1

Energy above the relaxed shape: 9.412 eV

Positions:
C1 0.455 5.858 -0.100
C2 0.506 4.228 0.114
C3 0.747 3.079 0.330
C4 0.893 1.833 0.493
C5 1.779 1.591 1.979
O6 1.097 0.840 2.655
C7 1.681 1.139 -0.560
C8 1.591 0.016 -0.897
C9 0.445 -1.006 -0.800
C10 0.094 -1.464 0.340
C11 -0.812 -2.354 0.665
C12 -1.340 -2.931 -0.512
O13 -2.164 -4.079 -0.567
C14 -2.677 -4.329 0.734
C15 -0.822 -2.671 -1.732
C16 0.137 -1.832 -1.951
H17 -0.814 5.989 -0.353
H18 0.534 6.494 0.739
H19 1.112 6.132 -1.072
H20 -0.145 1.477 0.554
H21 2.566 2.401 2.126
H22 2.641 1.621 -0.995
H23 2.344 -0.199 -2.006
H24 0.411 -0.807 1.263
H25 -1.064 -2.498 1.586
H26 -2.008 -4.699 1.650
H27 -3.344 -3.382 1.303
H28 -3.646 -5.053 0.725
H29 -0.976 -3.574 -2.538
H30 0.476 -1.883 -3.070

Forces:
C1 -3.480 -3.518 -3.787
C2 0.456 6.125 -0.102
C3 -0.566 8.707 -1.412
C4 2.403 -8.470 2.080
C5 -4.948 0.017 -2.225
O6 2.868 0.958 0.902
C7 3.764 13.002 3.600
C8 -1.135 -14.463 -9.394
C9 5.080 1.587 -6.707
C10 1.261 4.459 7.904
C11 -2.137 -2.419 -6.600
C12 -1.081 -2.711 2.583
O13 -0.137 1.130 2.705
C14 -4.419 -0.202 3.593
C15 -2.123 -5.818 -3.321
C16 2.509 3.555 -2.065
H17 3.754 -0.108 0.203
H18 0.873 0.123 1.002
H19 -1.684 -0.499 2.574
H20 0.561 -1.180 0.676
H21 -0.325 -1.329 0.540
H22 -1.918 0.195 1.189
H23 -2.090 -0.077 3.541
H24 -0.119 -1.406 -1.759
H25 -1.648 -1.237 5.061
H26 -0.672 0.682 -2.593
H27 2.279 -1.846 -1.974
H28 2.716 1.123 -0.648
H29 -0.220 2.569 1.900
H30 0.178 1.049 2.534

## O=C(O)C/C=C/CF

Energy above the relaxed shape: 0.841 eV

Positions:
O1 -1.565 1.992 0.633
C2 -1.204 1.178 1.437
O3 -1.777 1.035 2.742
C4 -0.062 0.121 1.316
C5 0.372 0.088 -0.108
C6 0.535 -1.013 -0.841
C7 1.078 -0.943 -2.262
F8 2.143 -1.700 -2.448
H9 -2.468 1.714 2.821
H10 0.796 0.507 1.980
H11 -0.457 -0.835 1.637
H12 0.671 1.074 -0.628
H13 0.263 -1.875 -0.396
H14 0.269 -1.444 -2.983
H15 1.213 0.036 -2.610

Forces:
O1 0.233 -0.599 0.627
C2 -0.223 -0.659 1.993
O3 0.530 0.571 -1.990
C4 -0.102 2.051 -0.057
C5 1.319 1.616 -1.459
C6 1.128 3.267 -1.458
C7 -4.890 -2.269 -0.435
F8 2.451 -1.038 0.061
H9 0.247 -0.197 -0.138
H10 -1.342 -0.802 -0.783
H11 0.201 -0.057 0.318
H12 -0.605 -1.442 1.232
H13 -0.631 -3.222 0.892
H14 1.219 1.249 1.396
H15 0.466 1.531 -0.200

## CCNC(=O)NS(C)(=O)=O

Energy above the relaxed shape: 2.061 eV

Positions:
C1 -1.078 2.663 -1.235
C2 -1.226 1.836 0.009
N3 -0.270 0.649 0.052
C4 -0.619 -0.404 -0.600
O5 -1.753 -0.602 -1.143
N6 0.351 -1.451 -0.700
S7 1.637 -1.636 0.202
C8 1.042 -2.090 1.804
O9 2.266 -0.516 0.308
O10 2.262 -2.827 -0.372
H11 -0.133 3.018 -1.380
H12 -1.292 2.019 -2.168
H13 -1.736 3.496 -1.233
H14 -2.088 1.475 0.196
H15 -0.960 2.438 0.897
H16 0.720 0.796 0.232
H17 -0.006 -2.290 -1.204
H18 0.492 -3.059 1.685
H19 0.398 -1.224 2.182
H20 1.838 -2.224 2.431

Forces:
C1 -2.124 -2.705 -1.755
C2 7.307 1.786 0.309
N3 0.087 3.573 1.076
C4 -3.371 -3.476 -2.929
O5 2.990 0.537 1.425
N6 -2.529 -0.131 -1.517
S7 -4.557 -15.317 -1.171
C8 -3.322 0.567 -1.391
O9 7.208 12.891 1.161
O10 -0.651 1.757 0.988
H11 2.634 0.914 -0.023
H12 0.039 0.968 1.452
H13 -0.759 0.633 0.034
H14 -6.134 -2.470 0.702
H15 0.043 -0.166 -0.367
H16 -0.476 0.119 -0.031
H17 0.491 1.111 0.719
H18 0.277 1.083 0.257
H19 0.679 -1.388 -0.471
H20 2.167 -0.285 1.533

## CN(C)c1ccc([SiH3])o1

Energy above the relaxed shape: 0.755 eV

Positions:
C1 0.103 1.296 -2.445
N2 0.634 1.056 -1.119
C3 2.042 0.690 -1.107
C4 -0.192 0.295 -0.325
C5 -1.556 -0.120 -0.578
C6 -1.801 -0.803 0.748
C7 -0.703 -0.755 1.552
Si8 -0.353 -1.419 3.235
O9 0.301 -0.068 0.879
H10 0.762 1.988 -2.964
H11 -0.881 1.751 -2.369
H12 0.022 0.374 -3.035
H13 2.223 -0.264 -1.616
H14 2.393 0.614 -0.083
H15 2.606 1.471 -1.613
H16 -2.109 -0.002 -1.335
H17 -2.736 -1.275 1.000
H18 -1.604 -2.038 3.709
H19 0.057 -0.346 4.161
H20 0.722 -2.430 3.203

Forces:
C1 0.032 0.023 0.005
N2 0.119 -0.129 0.100
C3 0.071 0.072 -0.003
C4 -2.368 -0.238 -1.360
C5 7.565 -1.328 9.598
C6 -0.533 0.607 -1.847
C7 -0.409 0.081 -0.514
Si8 -0.041 -0.026 0.020
O9 -0.392 0.139 -0.671
H10 -0.003 -0.012 0.006
H11 -0.017 0.001 0.014
H12 0.000 0.000 0.021
H13 -0.019 0.008 0.001
H14 -0.003 -0.001 -0.007
H15 0.002 -0.017 0.011
H16 -4.021 0.871 -5.513
H17 0.015 -0.062 0.163
H18 0.003 -0.005 -0.003
H19 0.000 0.006 -0.010
H20 -0.002 0.010 -0.009